Conformers, computed (gas phase, atoms numbered as in the SMILES, hydrogens last, machine-learned potential, ±0.1 kcal/mol)

NC(=O)O/N=C(\C=O)n1c(N)nc(C(F)(F)F)c1N:

| conformer | shape | energy above the lowest (kcal/mol) |
| --- | --- | --- |
| 1 | H20-N1-C2-O3 11°; N1-C2-O4-N5 -170°; C2-O4-N5-C6 -163°; N5-C6-C7-O8 160°; N5-C6-N9-C10 -35°; hydrogen bond N11-H···N5 2.22 Å; hydrogen bond N19-H···O8 2.20 Å | 0.00 |
| 2 | H20-N1-C2-O3 176°; N1-C2-O4-N5 -169°; C2-O4-N5-C6 -161°; N5-C6-C7-O8 168°; N5-C6-N9-C10 135°; hydrogen bond N11-H···O8 2.14 Å; hydrogen bond N19-H···N5 2.23 Å | 0.48 |
| 3 | H20-N1-C2-O3 -170°; N1-C2-O4-N5 -3°; C2-O4-N5-C6 179°; N5-C6-C7-O8 -155°; N5-C6-N9-C10 37°; hydrogen bond N19-H···O8 2.24 Å | 1.36 |
| 4 | H20-N1-C2-O3 6°; N1-C2-O4-N5 173°; C2-O4-N5-C6 163°; N5-C6-C7-O8 38°; N5-C6-N9-C10 34°; hydrogen bond N11-H···N5 2.19 Å | 1.60 |
| 5 | H20-N1-C2-O3 172°; N1-C2-O4-N5 173°; C2-O4-N5-C6 162°; N5-C6-C7-O8 36°; N5-C6-N9-C10 -145°; hydrogen bond N19-H···N5 2.20 Å | 2.34 |

C1=C[C@H]2C=C(C3CC3)[C@@H](C1)C2:

| conformer | shape | energy above the lowest (kcal/mol) |
| --- | --- | --- |
| 1 | C4-C5-C6-C7 7° | 0.00 |
| 2 | C4-C5-C6-C7 -21° | 0.55 |

O=C(C=C(O)O)CCCO:

| conformer | shape | energy above the lowest (kcal/mol) |
| --- | --- | --- |
| 1 | O1-C2-C3-C4 1°; C3-C4-O5-H12 0°; C3-C4-O6-H13 -180°; O1-C2-C7-C8 -80°; C2-C7-C8-C9 71°; hydrogen bond O5-H···O1 1.47 Å; hydrogen bond O10-H···O1 1.94 Å | 0.00 |
| 2 | O1-C2-C3-C4 1°; C3-C4-O5-H12 -180°; C3-C4-O6-H13 0°; O1-C2-C7-C8 29°; C2-C7-C8-C9 67°; hydrogen bond O6-H···O1 1.48 Å | 0.73 |
| 3 | O1-C2-C3-C4 0°; C3-C4-O5-H12 0°; C3-C4-O6-H13 -180°; O1-C2-C7-C8 -2°; C2-C7-C8-C9 -179°; hydrogen bond O5-H···O1 1.51 Å | 1.44 |

C1CC[C@H]2CN[C@@H]2NC1:

| conformer | shape | energy above the lowest (kcal/mol) |
| --- | --- | --- |
| 1 | differs in other angles | 0.00 |
| 2 | differs in other angles | 1.22 |
| 3 | differs in other angles | 1.68 |
| 4 | differs in other angles | 2.62 |
| 5 | differs in other angles | 6.71 |

CC[C@H]1CCC[C@@H](NC(C)=O)N1:

| conformer | shape | energy above the lowest (kcal/mol) |
| --- | --- | --- |
| 1 | C1-C2-C3-C4 176°; C6-C7-N8-C9 -84°; C7-N8-C9-C10 173°; C2 on C3 equatorial; N8 on C7 equatorial | 0.00 |
| 2 | C1-C2-C3-C4 178°; C6-C7-N8-C9 -94°; C7-N8-C9-C10 179°; C2 on C3 equatorial; N8 on C7 equatorial | 0.00 |
| 3 | C1-C2-C3-C4 65°; C6-C7-N8-C9 -94°; C7-N8-C9-C10 180°; C2 on C3 equatorial; N8 on C7 equatorial | 0.28 |
| 4 | C1-C2-C3-C4 -59°; C6-C7-N8-C9 -103°; C7-N8-C9-C10 179°; C2 on C3 equatorial; N8 on C7 equatorial | 0.86 |
| 5 | C1-C2-C3-C4 172°; C6-C7-N8-C9 -73°; C7-N8-C9-C10 -170°; C2 on C3 equatorial; N8 on C7 equatorial | 1.97 |

C#Cc1cnc2c(n1)[C@H]1CC[C@](C(=O)O)([N+](=O)[O-])[C@H]1C2:

| conformer | shape | energy above the lowest (kcal/mol) |
| --- | --- | --- |
| 1 | C11-C12-C13-O14 12°; C12-C13-O15-H28 180°; C11-C12-N16-O17 74° | 0.00 |
| 2 | C11-C12-C13-O14 -178°; C12-C13-O15-H28 179°; C11-C12-N16-O17 -102° | 1.26 |
| 3 | C11-C12-C13-O14 23°; C12-C13-O15-H28 -179°; C11-C12-N16-O17 58° | 1.95 |